Bond dissociation enthalpy by substituent, computed (gas phase, 298.15 K, ±0.02 eV):

substituent: molecule; product; bond dissociation enthalpy (eV)
ethyl: CCCNCNC(C)=O; CCCN[CH]NC(C)=O + [H]; 3.892
H: CNCNC(C)=O; CN[CH]NC(C)=O + [H]; 3.902
carbamoyl: CC(=O)NCNCC(N)=O; CC(=O)N[CH]NCC(N)=O + [H]; 3.912
cyclopropyl: CC(=O)NCNCC1CC1; CC(=O)N[CH]NCC1CC1 + [H]; 3.912
hydroxymethyl: CC(=O)NCNCCO; CC(=O)N[CH]NCCO + [H]; 3.931
benzyl: CC(=O)NCNCCc1ccccc1; CC(=O)N[CH]NCCc1ccccc1 + [H]; 4.008
aminomethyl: CC(=O)NCNCCN; CC(=O)N[CH]NCCN + [H]; 4.011
methyl: CCNCNC(C)=O; CCN[CH]NC(C)=O + [H]; 4.012
methoxy: COCNCNC(C)=O; COCN[CH]NC(C)=O + [H]; 4.021
isopropyl: CC(=O)NCNCC(C)C; CC(=O)N[CH]NCC(C)C + [H]; 4.025
amino: CC(=O)NCNCN; CC(=O)N[CH]NCN + [H]; 4.051
bromo: CC(=O)NCNCBr; CC(=O)N[CH]NCBr + [H]; 4.054
methylsulfonyl: CC(=O)NCNCS(C)(=O)=O; CC(=O)N[CH]NCS(C)(=O)=O + [H]; 4.062
carboxy: CC(=O)NCNCC(=O)O; CC(=O)N[CH]NCC(=O)O + [H]; 4.072
acetamido: CC(=O)NCNCNC(C)=O; CC(=O)N[CH]NCNC(C)=O + [H]; 4.078
acetoxy: CC(=O)NCNCOC(C)=O; CC(=O)N[CH]NCOC(C)=O + [H]; 4.087
tert-butyl: CC(=O)NCNCC(C)(C)C; CC(=O)N[CH]NCC(C)(C)C + [H]; 4.092
methylthio: CSCNCNC(C)=O; CSCN[CH]NC(C)=O + [H]; 4.098
hydroxy: CC(=O)NCNCO; CC(=O)N[CH]NCO + [H]; 4.113
phenyl: CC(=O)NCNCc1ccccc1; CC(=O)N[CH]NCc1ccccc1 + [H]; 4.114
formyl: CC(=O)NCNCC=O; CC(=O)N[CH]NCC=O + [H]; 4.118
methoxycarbonyl: COC(=O)CNCNC(C)=O; COC(=O)CN[CH]NC(C)=O + [H]; 4.118
mercapto: CC(=O)NCNCS; CC(=O)N[CH]NCS + [H]; 4.124
trifluoromethyl: CC(=O)NCNCC(F)(F)F; CC(=O)N[CH]NCC(F)(F)F + [H]; 4.128
nitro: CC(=O)NCNC[N+](=O)[O-]; CC(=O)N[CH]NC[N+](=O)[O-] + [H]; 4.138
acetyl: CC(=O)CNCNC(C)=O; CC(=O)CN[CH]NC(C)=O + [H]; 4.146
dimethylamino: CC(=O)NCNCN(C)C; CC(=O)N[CH]NCN(C)C + [H]; 4.149
fluoro: CC(=O)NCNCF; CC(=O)N[CH]NCF + [H]; 4.179
cyano: CC(=O)NCNCC#N; CC(=O)N[CH]NCC#N + [H]; 4.183
chloro: CC(=O)NCNCCl; CC(=O)N[CH]NCCl + [H]; 4.203